# Computed tautomers (isolated molecules, 298.15 K, ±0.6 kcal/mol)

| tautomer A | tautomer B | ΔH (A to B) (kcal/mol) | ΔG (A to B) (kcal/mol) |
| --- | --- | --- | --- |
| CC(=O)NN1C(=O)CC(=O)NC1=O | CC(O)=Nn1c(O)cc(O)nc1=O | 14.9 | 17.7 |
| CC(=O)NN1C(=O)CC(=O)NC1=O | CC(O)=NN1C(=O)CC(=O)NC1=O | 9.1 | 9.8 |
| CC(=O)NN1C(=O)CC(=O)NC1=O | CC(O)=Nn1c(O)cc(=O)nc1O | 35.6 | 37.5 |
| CC(=O)NN1C(=O)CC(=O)NC1=O | C=C(O)Nn1c(O)cc(O)nc1=O | 35.9 | 37.9 |
| COC(=O)c1cc(-c2ccccc2)[nH]n1 | COC(O)=C1C=C(c2ccccc2)N=N1 | 28.8 | 29.1 |
| COC(=O)c1cc(-c2ccccc2)[nH]n1 | COC(=O)C1C=C(c2ccccc2)N=N1 | 29.2 | 29.1 |
| COC(=O)c1cc(-c2ccccc2)[nH]n1 | COC(=O)c1cc(-c2ccccc2)n[nH]1 | -2.8 | -2.8 |
| COC(O)([SiH3])CCC(=O)O | COC(O)([SiH3])CC=C(O)O | 19.6 | 19.5 |
| C#Cc1cc(C=C)[nH]n1 | C#CC1=CC(=CC)N=N1 | 19.1 | 18.9 |
| C#Cc1cc(C=C)[nH]n1 | C#Cc1cc(C=C)n[nH]1 | -1.3 | -1.2 |
| CC(C)(C)CC#CCC(=O)O | CC(C)(C)CC#CC=C(O)O | 16.6 | 16.7 |
| SC=CC1CCC1 | S=CCC1CCC1 | 1.2 | 1.6 |
| CC(=O)C=Cc1ccc([N+](=O)[O-])cc1 | C=C(O)C=Cc1ccc([N+](=O)[O-])cc1 | 9.0 | 9.5 |
| [N-]=[N+]=NC(=O)CCC(=O)O | [N-]=[N+]=NC(O)=CCC(=O)O | 17.8 | 18.2 |
| [N-]=[N+]=NC(=O)CCC(=O)O | [N-]=[NH+]N=C(O)C=CC(=O)O | 50.7 | 50.8 |
| [N-]=[N+]=NC(=O)CCC(=O)O | [N-]=[N+]=NC(=O)CC=C(O)O | 22.8 | 23.4 |
| CCc1cc(N)nc(N)c1 | CCc1cc(N)[nH]c(=N)c1 | 17.3 | 17.2 |
| CC(=O)OC(N)C(=O)NC[N+](=O)[O-] | C=C(O)OC(N)C(=O)NC=[N+]([O-])O | 37.8 | 38.8 |
| CC(=O)OC(N)C(=O)NC[N+](=O)[O-] | CC(=O)OC(=N)C(O)NC[N+](=O)[O-] | 20.4 | 20.8 |
| CC(=O)OC(N)C(=O)NC[N+](=O)[O-] | C=C(O)OC(=N)C(O)NC=[N+]([O-])O | 50.1 | 50.9 |
| CC(=O)OC(N)C(=O)NC[N+](=O)[O-] | CC(=O)OC(N)C(=O)NC=[N+]([O-])O | 12.6 | 12.3 |
| C=CC(=O)CCC#N | C=CC(O)=CCC#N | 9.6 | 10.2 |